Calculated conformers (isolated molecules, atoms numbered as in the SMILES, hydrogens last, from a machine-learned potential, ±0.4 kJ/mol)

**CN(COCc1ccccc1)[C@]1(/C=N\O)CCC[C@H]1F**

| conformer | shape | ΔE (kJ/mol) |
| --- | --- | --- |
| 1 | C1-N2-C3-O4 -74°; N2-C3-O4-C5 172°; C3-O4-C5-C6 -71°; O4-C5-C6-C7 -45°; C1-N2-C12-C13 54° | 0.00 |
| 2 | C1-N2-C3-O4 68°; N2-C3-O4-C5 61°; C3-O4-C5-C6 55°; O4-C5-C6-C7 -127°; C1-N2-C12-C13 -56°; hydrogen bond O15-H···N2 1.80 Å | 3.13 |
| 3 | C1-N2-C3-O4 -61°; N2-C3-O4-C5 168°; C3-O4-C5-C6 69°; O4-C5-C6-C7 48°; C1-N2-C12-C13 63° | 4.77 |
| 4 | C1-N2-C3-O4 -65°; N2-C3-O4-C5 -171°; C3-O4-C5-C6 170°; O4-C5-C6-C7 121°; C1-N2-C12-C13 59° | 5.38 |
| 5 | C1-N2-C3-O4 -70°; N2-C3-O4-C5 -69°; C3-O4-C5-C6 -177°; O4-C5-C6-C7 -178°; C1-N2-C12-C13 -56° | 9.20 |

**CN(COCc1ccccc1)[C@]1(/C=N\O)CCC[C@@H]1F**

| conformer | shape | ΔE (kJ/mol) |
| --- | --- | --- |
| 1 | C1-N2-C3-O4 -71°; N2-C3-O4-C5 -60°; C3-O4-C5-C6 -65°; O4-C5-C6-C7 139°; C1-N2-C12-C13 -65° | 0.00 |
| 2 | C1-N2-C3-O4 -67°; N2-C3-O4-C5 -177°; C3-O4-C5-C6 72°; O4-C5-C6-C7 -117°; C1-N2-C12-C13 59° | 0.58 |
| 3 | C1-N2-C3-O4 65°; N2-C3-O4-C5 163°; C3-O4-C5-C6 -77°; O4-C5-C6-C7 102°; C1-N2-C12-C13 168°; hydrogen bond O15-H···N2 1.84 Å | 0.75 |
| 4 | C1-N2-C3-O4 -72°; N2-C3-O4-C5 172°; C3-O4-C5-C6 -72°; O4-C5-C6-C7 -47°; C1-N2-C12-C13 58° | 2.05 |
| 5 | C1-N2-C3-O4 75°; N2-C3-O4-C5 72°; C3-O4-C5-C6 71°; O4-C5-C6-C7 -135°; C1-N2-C12-C13 78° | 3.67 |

**CCBCOc1ccccc1**

| conformer | shape | ΔE (kJ/mol) |
| --- | --- | --- |
| 1 | C1-C2-B3-C4 180°; C2-B3-C4-O5 0°; B3-C4-O5-C6 -180°; C4-O5-C6-C7 0° | 0.00 |
| 2 | C1-C2-B3-C4 -79°; C2-B3-C4-O5 -3°; B3-C4-O5-C6 177°; C4-O5-C6-C7 3° | 2.53 |
| 3 | C1-C2-B3-C4 0°; C2-B3-C4-O5 180°; B3-C4-O5-C6 -180°; C4-O5-C6-C7 -180° | 3.59 |
| 4 | C1-C2-B3-C4 -172°; C2-B3-C4-O5 -8°; B3-C4-O5-C6 -75°; C4-O5-C6-C7 -3° | 3.65 |
| 5 | C1-C2-B3-C4 -82°; C2-B3-C4-O5 -14°; B3-C4-O5-C6 -72°; C4-O5-C6-C7 -3° | 5.22 |